# Electron affinities of radicals, calculated (isolated molecules, 298.15 K, from a machine-learned potential, ±0.5 kcal/mol)

radical: anion; electron affinity (kcal/mol)
[C]#CCC#CCBr: [C-]#CCC#CCBr; 73.9
[C]#CCC#CCC(=O)O: [C-]#CCC#CCC(=O)O; 80.3
C#CCC#C[CH]C(=O)O: C#CCC#C[CH-]C(=O)O; 49.1
C#CCC#CCC([O])=O: C#CCC#CCC(=O)[O-]; 83.9
[C]#CCC#CCC1CC1: [C-]#CCC#CCC1CC1; 70.4
[C]#CCC#CCC=O: [C-]#CCC#CCC=O; 73.8
C#CCC#C[CH]C=O: C#CCC#C[CH-]C=O; 50.1
[C]#CCC#CCS: [C-]#CCC#CCS; 72.0
C#CCC#CC[S]: C#CCC#CC[S-]; 52.8
C=CCC#C[CH]C(C)=O: C=CCC#C[CH-]C(C)=O; 45.8
[CH2]C(=O)CC#CCC=C: C=CCC#CCC([CH2-])=O; 47.4